Distorted molecules, calculated positions (Å) and forces (meV/Å, ±9). Atoms in the order of the SMILES, hydrogens last

COC(=O)[C@H]1CC[C@H]1C:

Energy above the relaxed shape: 298 meV

| atom | x (Å) | y (Å) | z (Å) | Fx (meV/Å) | Fy (meV/Å) | Fz (meV/Å) |
| --- | --- | --- | --- | --- | --- | --- |
| C1 | 3.022 | -0.040 | 0.717 | -634 | 333 | 1994 |
| O2 | 1.890 | -0.619 | 0.095 | -17 | -373 | -826 |
| C3 | 0.698 | -0.489 | 0.724 | 1103 | -118 | -740 |
| O4 | 0.614 | 0.042 | 1.789 | -455 | 399 | 971 |
| C5 | -0.409 | -1.014 | -0.129 | 968 | -305 | -649 |
| C6 | -1.694 | -1.154 | 0.647 | -1474 | -156 | -1280 |
| C7 | -2.145 | 0.255 | 0.182 | 884 | -224 | -550 |
| C8 | -1.050 | 0.148 | -0.949 | -1258 | -83 | 60 |
| C9 | -0.289 | 1.383 | -1.319 | 1629 | 616 | -1422 |
| H10 | 3.172 | -0.477 | 1.721 | -74 | 59 | -465 |
| H11 | 3.896 | -0.207 | 0.138 | 370 | -242 | -780 |
| H12 | 2.864 | 1.025 | 0.895 | 11 | -15 | -238 |
| H13 | -0.030 | -1.866 | -0.735 | -291 | 539 | 501 |
| H14 | -1.622 | -1.325 | 1.683 | 131 | -194 | 1213 |
| H15 | -2.337 | -1.913 | 0.182 | 211 | 103 | 220 |
| H16 | -3.169 | 0.426 | -0.138 | 15 | -99 | 107 |
| H17 | -1.827 | 1.000 | 0.897 | -80 | 272 | 239 |
| H18 | -1.518 | -0.285 | -1.842 | 158 | 12 | 180 |
| H19 | 0.193 | 1.836 | -0.432 | -274 | -114 | -377 |
| H20 | -0.952 | 2.165 | -1.802 | 725 | -960 | 546 |
| H21 | 0.582 | 1.124 | -2.066 | -1651 | 552 | 1292 |

OCC/C=C\C=C\Oc1ccccc1:

Energy above the relaxed shape: 2700 meV

| atom | x (Å) | y (Å) | z (Å) | Fx (meV/Å) | Fy (meV/Å) | Fz (meV/Å) |
| --- | --- | --- | --- | --- | --- | --- |
| O1 | 0.485 | 3.865 | -1.583 | 356 | -291 | -1242 |
| C2 | 1.101 | 3.632 | -2.889 | -1509 | -815 | 1106 |
| C3 | 1.393 | 2.116 | -3.080 | -1158 | 1410 | -4416 |
| C4 | 0.113 | 1.293 | -3.171 | 2032 | 3582 | -5519 |
| C5 | -0.381 | 0.621 | -2.234 | -2199 | -3706 | 6181 |
| C6 | 0.157 | 0.456 | -0.840 | 988 | 1699 | -2409 |
| C7 | -0.432 | -0.208 | 0.132 | -2434 | -404 | -4129 |
| O8 | 0.035 | -0.195 | 1.302 | 422 | -2637 | 6683 |
| C9 | -0.365 | -1.399 | 2.154 | 1577 | 2544 | -1742 |
| C10 | -0.354 | -1.213 | 3.550 | 1281 | 6389 | -3385 |
| C11 | -0.650 | -2.185 | 4.303 | -1783 | -7943 | 4288 |
| C12 | -0.888 | -3.581 | 3.786 | 1386 | 5441 | -1789 |
| C13 | -0.756 | -3.723 | 2.416 | 769 | 7410 | 3908 |
| C14 | -0.518 | -2.610 | 1.561 | -102 | -638 | 58 |
| H15 | -0.258 | 3.267 | -1.635 | -538 | -134 | 543 |
| H16 | 0.436 | 4.057 | -3.678 | 545 | -494 | 359 |
| H17 | 1.990 | 4.183 | -2.822 | 1313 | 703 | -304 |
| H18 | 2.092 | 1.766 | -2.398 | 1114 | -592 | 1365 |
| H19 | 1.880 | 2.076 | -4.162 | -671 | -115 | 2116 |
| H20 | -0.434 | 1.348 | -4.182 | 909 | -83 | 1637 |
| H21 | -1.297 | 0.061 | -2.325 | -346 | -32 | -524 |
| H22 | 1.045 | 1.036 | -0.603 | 33 | -245 | 83 |
| H23 | -1.381 | -0.703 | -0.085 | 108 | -151 | 294 |
| H24 | -0.151 | -0.188 | 3.975 | -208 | -1217 | -739 |
| H25 | -0.693 | -2.120 | 5.400 | 44 | 326 | -597 |
| H26 | -1.102 | -4.308 | 4.467 | -534 | -2042 | 1397 |
| H27 | -0.930 | -4.561 | 2.069 | -1372 | -8006 | -3738 |
| H28 | -0.442 | -2.736 | 0.477 | -25 | 38 | 516 |

C=C[C@](N)(C#N)CC(C)C:

Energy above the relaxed shape: 3007 meV

| atom | x (Å) | y (Å) | z (Å) | Fx (meV/Å) | Fy (meV/Å) | Fz (meV/Å) |
| --- | --- | --- | --- | --- | --- | --- |
| C1 | 3.147 | 1.303 | -0.440 | -45 | 10 | 26 |
| C2 | 1.992 | 0.960 | -1.002 | 455 | -152 | -615 |
| C3 | 0.651 | 0.877 | -0.310 | -884 | -3482 | -9850 |
| N4 | -0.286 | 1.697 | -1.073 | -446 | 246 | -760 |
| C5 | 0.775 | 1.273 | 0.871 | 2344 | 8262 | 22860 |
| N6 | 0.927 | 1.759 | 2.164 | -1280 | -4282 | -11375 |
| C7 | 0.185 | -0.592 | -0.328 | -106 | -658 | -379 |
| C8 | -1.284 | -0.870 | -0.008 | -20 | 36 | 29 |
| C9 | -1.537 | -2.367 | -0.169 | 54 | 20 | -23 |
| C10 | -1.707 | -0.420 | 1.386 | -17 | -12 | 40 |
| H11 | 4.055 | 1.321 | -1.025 | -19 | -1 | -25 |
| H12 | 3.216 | 1.572 | 0.606 | -27 | -10 | 22 |
| H13 | 1.936 | 0.703 | -2.053 | -12 | -7 | -25 |
| H14 | -1.198 | 1.700 | -0.634 | 16 | 7 | 67 |
| H15 | 0.040 | 2.655 | -1.103 | 20 | -4 | 61 |
| H16 | 0.824 | -1.156 | 0.356 | -3 | 40 | 2 |
| H17 | 0.388 | -0.958 | -1.336 | 0 | -24 | -24 |
| H18 | -1.896 | -0.352 | -0.750 | -10 | 5 | -15 |
| H19 | -0.955 | -2.931 | 0.562 | -4 | -4 | 3 |
| H20 | -2.589 | -2.601 | -0.013 | 2 | 13 | 6 |
| H21 | -1.254 | -2.713 | -1.163 | -5 | -5 | -3 |
| H22 | -1.068 | -0.872 | 2.147 | -11 | 23 | -17 |
| H23 | -2.733 | -0.728 | 1.582 | -16 | -13 | -12 |
| H24 | -1.653 | 0.660 | 1.518 | 14 | -8 | 10 |

CC(=O)OCC(=O)/C=C/C(C)(C)C:

Energy above the relaxed shape: 8699 meV

| atom | x (Å) | y (Å) | z (Å) | Fx (meV/Å) | Fy (meV/Å) | Fz (meV/Å) |
| --- | --- | --- | --- | --- | --- | --- |
| C1 | 2.602 | 4.139 | -2.508 | -888 | 251 | 1001 |
| C2 | 1.739 | 2.855 | -2.530 | -6666 | 32380 | 12927 |
| O3 | 1.934 | 1.928 | -2.825 | 6191 | -31442 | -10917 |
| O4 | 0.630 | 3.255 | -1.635 | -784 | -1334 | -624 |
| C5 | -0.318 | 2.170 | -1.353 | 5913 | -571 | -1974 |
| C6 | 0.248 | 1.198 | -0.305 | 1957 | 6928 | -4083 |
| O7 | 1.350 | 1.414 | 0.089 | 2421 | 206 | 1534 |
| C8 | -0.512 | 0.172 | -0.090 | -2838 | -10130 | 5563 |
| C9 | -0.075 | -0.763 | 0.905 | -4921 | -495 | -4510 |
| C10 | -0.710 | -2.122 | 1.266 | -11786 | 15435 | 3668 |
| C11 | -0.059 | -3.153 | 1.167 | 14505 | -14843 | -4649 |
| C12 | -2.119 | -2.203 | 0.633 | -1314 | -891 | -2296 |
| C13 | -1.084 | -1.951 | 2.849 | 1790 | 847 | 817 |
| H14 | 2.970 | 4.229 | -1.379 | -540 | -142 | -2708 |
| H15 | 3.357 | 3.874 | -3.249 | 461 | 882 | 324 |
| H16 | 1.954 | 5.054 | -2.770 | 1308 | -1471 | 365 |
| H17 | -1.139 | 2.636 | -1.138 | -4899 | 2450 | 1843 |
| H18 | -0.499 | 1.673 | -2.294 | -20 | -714 | -269 |
| H19 | -1.380 | -0.161 | -0.613 | -530 | 655 | -445 |
| H20 | 0.804 | -0.699 | 1.325 | 4596 | 1168 | 2262 |
| H21 | 0.360 | -3.390 | -0.006 | -1181 | 708 | 2595 |
| H22 | -0.293 | -4.165 | 1.452 | -1604 | -40 | 331 |
| H23 | 1.002 | -3.189 | 1.694 | -1633 | 808 | -781 |
| H24 | -2.625 | -3.089 | 1.022 | 134 | -132 | 233 |
| H25 | -2.879 | -1.376 | 0.846 | 1554 | -715 | -487 |
| H26 | -2.079 | -2.489 | -0.535 | 42 | 1130 | 2344 |
| H27 | -1.682 | -1.101 | 3.197 | -336 | -176 | -848 |
| H28 | -1.476 | -2.864 | 3.240 | -780 | -704 | -152 |
| H29 | -0.183 | -1.832 | 3.513 | -148 | -49 | -1066 |